Computed positions (Å), relaxed molecules. Atoms in the order of the SMILES, hydrogens last

atom x y z
F1 2.030 0.670 0.748
C2 1.340 -0.442 0.383
F3 1.190 -1.201 1.498
C4 0.020 -0.064 -0.149
C5 -0.835 -0.078 -1.119
C6 -1.280 0.627 0.140
H7 1.944 -0.999 -0.330
H8 -1.104 -0.366 -2.117
H9 -1.999 0.143 0.790
H10 -1.308 1.711 0.156

Bonds of each atom but hydrogen, with their lengths:
F1: C2 1.359
C2: F1 1.359, F3 1.357, C4 1.473, H7 1.088
F3: C2 1.357
C4: C2 1.473, C5 1.293, C6 1.500
C5: C4 1.293, C6 1.510, H8 1.073
C6: C4 1.500, C5 1.510, H9 1.083, H10 1.084

Double bond: C4=C5

SMILES: FC(F)C1=CC1


atom x y z
C1 0.221 -0.593 -1.912
O2 1.433 -0.589 -1.184
C3 1.217 -0.621 0.209
C4 0.673 0.690 0.720
C5 -0.500 0.798 1.290
C6 -1.679 0.863 1.834
Br7 -3.231 1.162 0.786
H8 -0.369 -1.484 -1.680
H9 -0.383 0.293 -1.698
H10 0.486 -0.602 -2.965
H11 0.534 -1.432 0.478
H12 2.190 -0.816 0.658
H13 1.286 1.572 0.573
H14 -1.876 0.760 2.889

Bonds of each atom but hydrogen, with their lengths:
C1: O2 1.414, H8 1.094, H9 1.093, H10 1.086
O2: C1 1.414, C3 1.410
C3: O2 1.410, C4 1.509, H11 1.094, H12 1.089
C4: C3 1.509, C5 1.309, H13 1.084
C5: C4 1.309, C6 1.300
C6: C5 1.300, Br7 1.896, H14 1.078
Br7: C6 1.896

Double bonds: C4=C5, C5=C6

SMILES: COCC=C=CBr


atom x y z
O1 -2.022 1.134 1.595
C2 -1.360 0.128 1.579
O3 -1.529 -0.859 2.483
C4 -0.290 -0.215 0.576
C5 -0.816 -1.284 -0.391
C6 0.296 -1.748 -1.320
C7 1.055 -0.589 -1.893
C8 0.983 0.646 -1.396
C9 0.170 1.024 -0.188
C10 0.948 1.973 0.703
F11 2.093 1.345 1.186
H12 -2.244 -0.574 3.065
H13 0.555 -0.638 1.125
H14 -1.629 -0.851 -0.978
H15 -1.222 -2.124 0.171
H16 -0.123 -2.350 -2.128
H17 0.986 -2.403 -0.778
H18 1.690 -0.777 -2.750
H19 1.552 1.443 -1.862
H20 -0.717 1.582 -0.504
H21 1.271 2.852 0.145
H22 0.356 2.283 1.562

Bonds of each atom but hydrogen, with their lengths:
O1: C2 1.204
C2: O1 1.204, O3 1.349, C4 1.506
O3: C2 1.349, H12 0.965
C4: C2 1.506, C5 1.534, C9 1.527, H13 1.093
C5: C4 1.534, C6 1.521, H14 1.092, H15 1.089
C6: C5 1.521, C7 1.499, H16 1.091, H17 1.095
C7: C6 1.499, C8 1.333, H18 1.083
C8: C7 1.333, C9 1.504, H19 1.084
C9: C4 1.527, C8 1.504, C10 1.516, H20 1.095
C10: C9 1.516, F11 1.392, H21 1.090, H22 1.088
F11: C10 1.392

Double bonds: O1=C2, C7=C8

SMILES: O=C(O)[C@H]1CCC=C[C@@H]1CF


atom x y z
N1 1.127 -1.268 1.452
C2 0.785 -1.530 0.146
C3 0.251 -0.648 -0.713
C4 -0.043 0.760 -0.285
C5 -1.290 0.718 0.578
O6 -1.207 0.609 1.778
N7 -0.295 1.624 -1.476
O8 0.396 2.618 -1.611
O9 -1.204 1.278 -2.219
H10 0.594 -0.561 1.937
H11 1.346 -2.065 2.019
H12 1.023 -2.524 -0.204
H13 -0.012 -0.942 -1.715
H14 0.777 1.214 0.269
H15 -2.250 0.713 0.044

Bonds of each atom but hydrogen, with their lengths:
N1: C2 1.375, H10 1.010, H11 1.002
C2: N1 1.375, C3 1.342, H12 1.080
C3: C2 1.342, C4 1.501, H13 1.077
C4: C3 1.501, C5 1.517, N7 1.493, H14 1.089
C5: C4 1.517, O6 1.208, H15 1.099
O6: C5 1.208
N7: C4 1.493, O8 1.218, O9 1.224
O8: N7 1.218
O9: N7 1.224

Double bonds: C2=C3, C5=O6, N7=O8

SMILES: N/C=C\[C@H](C=O)[N+](=O)[O-]


atom x y z
C1 0.178 5.058 2.100
C2 0.365 3.866 2.092
C3 0.591 2.453 2.079
C4 1.238 1.831 3.151
C5 1.464 0.462 3.119
C6 1.052 -0.292 2.027
C7 0.405 0.314 0.947
C8 -0.029 -0.487 -0.218
C9 0.777 -1.519 -0.709
C10 0.377 -2.272 -1.802
C11 -0.840 -2.000 -2.420
C12 -1.279 -2.844 -3.579
F13 -2.195 -2.228 -4.331
F14 -1.823 -4.000 -3.170
F15 -0.253 -3.164 -4.376
C16 -1.654 -0.980 -1.943
C17 -1.247 -0.229 -0.849
C18 0.178 1.689 0.984
H19 0.014 6.107 2.107
H20 1.557 2.424 3.995
H21 1.955 -0.021 3.951
H22 1.212 -1.362 2.020
H23 1.734 -1.714 -0.247
H24 1.013 -3.058 -2.184
H25 -2.600 -0.776 -2.423
H26 -1.890 0.554 -0.471
H27 -0.300 2.184 0.150

Bonds of each atom but hydrogen, with their lengths:
C1: C2 1.207, H19 1.062
C2: C1 1.207, C3 1.431
C3: C2 1.431, C4 1.398, C18 1.398
C4: C3 1.398, C5 1.388, H20 1.080
C5: C4 1.388, C6 1.390, H21 1.080
C6: C5 1.390, C7 1.397, H22 1.082
C7: C6 1.397, C8 1.479, C18 1.394
C8: C7 1.479, C9 1.398, C17 1.396
C9: C8 1.398, C10 1.386, H23 1.080
C10: C9 1.386, C11 1.392, H24 1.081
C11: C10 1.392, C12 1.499, C16 1.389
C12: C11 1.499, F13 1.336, F14 1.341, F15 1.338
F13: C12 1.336
F14: C12 1.341
F15: C12 1.338
C16: C11 1.389, C17 1.388, H25 1.080
C17: C8 1.396, C16 1.388, H26 1.081
C18: C3 1.398, C7 1.394, H27 1.081

Triple bond: C1#C2
Aromatic bonds: C3:C4, C3:C18, C4:C5, C5:C6, C6:C7, C7:C18, C8:C9, C8:C17, C9:C10, C10:C11, C11:C16, C16:C17

SMILES: C#Cc1cccc(-c2ccc(C(F)(F)F)cc2)c1


atom x y z
Cl1 1.457 1.495 -2.872
C2 1.633 1.448 -1.159
C3 0.846 0.732 -0.347
C4 -0.250 -0.112 -0.778
C5 -1.070 -0.807 0.028
C6 -1.026 -0.818 1.513
Cl7 -0.563 -2.449 2.110
H8 2.446 2.056 -0.798
H9 1.081 0.802 0.706
H10 -0.405 -0.184 -1.846
H11 -1.835 -1.424 -0.422
H12 -2.005 -0.617 1.938
H13 -0.308 -0.121 1.927

Bonds of each atom but hydrogen, with their lengths:
Cl1: C2 1.723
C2: Cl1 1.723, C3 1.338, H8 1.077
C3: C2 1.338, C4 1.449, H9 1.081
C4: C3 1.449, C5 1.344, H10 1.082
C5: C4 1.344, C6 1.486, H11 1.081
C6: C5 1.486, Cl7 1.797, H12 1.086, H13 1.083
Cl7: C6 1.797

Double bonds: C2=C3, C4=C5

SMILES: Cl/C=C\C=C/CCl


atom x y z
C1 -3.030 -2.709 1.452
O2 -2.019 -1.819 1.861
C3 -0.894 -1.893 1.015
C4 0.139 -0.873 1.483
C5 -0.384 0.523 1.334
C6 0.220 1.466 0.608
C7 1.494 1.248 -0.163
N8 1.385 1.540 -1.603
C9 0.328 0.786 -2.255
C10 1.235 2.958 -1.872
C11 2.026 -0.142 0.017
C12 1.428 -1.082 0.749
H13 -3.413 -2.445 0.462
H14 -2.659 -3.738 1.420
H15 -3.836 -2.643 2.177
H16 -0.466 -2.904 1.048
H17 -1.180 -1.679 -0.023
H18 0.298 -1.077 2.548
H19 -1.310 0.745 1.848
H20 -0.227 2.451 0.548
H21 2.251 1.950 0.206
H22 0.413 0.923 -3.332
H23 -0.678 1.105 -1.946
H24 0.435 -0.273 -2.031
H25 1.297 3.123 -2.948
H26 0.275 3.369 -1.527
H27 2.041 3.512 -1.395
H28 2.949 -0.361 -0.505
H29 1.881 -2.064 0.827

Bonds of each atom but hydrogen, with their lengths:
C1: O2 1.408, H13 1.094, H14 1.094, H15 1.086
O2: C1 1.408, C3 1.410
C3: O2 1.410, C4 1.525, H16 1.098, H17 1.098
C4: C3 1.525, C5 1.498, C12 1.498, H18 1.096
C5: C4 1.498, C6 1.335, H19 1.082
C6: C5 1.335, C7 1.505, H20 1.083
C7: C6 1.505, N8 1.473, C11 1.499, H21 1.096
N8: C7 1.473, C9 1.453, C10 1.451
C9: N8 1.453, H22 1.089, H23 1.100, H24 1.088
C10: N8 1.451, H25 1.090, H26 1.100, H27 1.088
C11: C7 1.499, C12 1.333, H28 1.083
C12: C4 1.498, C11 1.333, H29 1.084

Double bonds: C5=C6, C11=C12

SMILES: COC[C@@H]1C=C[C@H](N(C)C)C=C1


atom x y z
O1 3.631 -0.743 1.646
N2 2.460 -0.677 1.991
O3 2.047 -0.900 3.123
C4 1.448 -0.309 1.012
C5 1.794 -0.032 -0.238
C6 0.822 0.347 -1.317
C7 -0.609 0.411 -0.882
C8 -1.533 -0.596 -0.888
C9 -2.787 -0.203 -0.343
C10 -2.788 1.099 0.069
S11 -1.273 1.845 -0.205
H12 0.454 -0.298 1.428
H13 2.842 -0.088 -0.499
H14 1.138 1.303 -1.740
H15 0.915 -0.380 -2.127
H16 -1.320 -1.584 -1.269
H17 -3.644 -0.852 -0.265
H18 -3.597 1.657 0.505

Bonds of each atom but hydrogen, with their lengths:
O1: N2 1.223
N2: O1 1.223, O3 1.225, C4 1.455
O3: N2 1.225
C4: N2 1.455, C5 1.326, H12 1.078
C5: C4 1.326, C6 1.501, H13 1.081
C6: C5 1.501, C7 1.497, H14 1.092, H15 1.092
C7: C6 1.497, C8 1.367, S11 1.719
C8: C7 1.367, C9 1.423, H16 1.080
C9: C8 1.423, C10 1.366, H17 1.078
C10: C9 1.366, S11 1.711, H18 1.075
S11: C7 1.719, C10 1.711

Double bonds: O1=N2, C4=C5
Aromatic bonds: C7:C8, C7:S11, C8:C9, C9:C10, C10:S11

SMILES: O=[N+]([O-])/C=C/Cc1cccs1